Distorted molecules, calculated positions (Å) and forces (eV/Å, ±0.009). Atoms in the order of the SMILES, hydrogens last

CN(/C=C/CCO)C[S@](C)=O

Energy above the relaxed shape: 8.864 eV

Positions:
C1 0.048 -1.385 2.236
N2 -0.328 -0.011 1.498
C3 -1.072 -0.217 0.123
C4 -1.357 -1.265 -0.168
C5 -2.145 -1.431 -1.602
C6 -1.869 -0.104 -2.679
O7 -0.356 -0.198 -2.977
C8 0.676 1.035 1.528
S9 1.927 0.793 0.288
C10 2.918 1.962 0.912
O11 1.430 1.068 -0.868
H12 -0.802 -1.982 2.432
H13 0.796 -1.922 1.600
H14 0.495 -1.125 3.185
H15 -1.049 0.740 -0.266
H16 -1.155 -2.096 0.078
H17 -3.201 -1.472 -1.417
H18 -1.813 -2.356 -2.196
H19 -2.006 0.794 -2.193
H20 -2.407 -0.370 -3.423
H21 -0.068 -0.015 -2.244
H22 0.235 1.953 1.224
H23 1.291 1.197 2.476
H24 2.311 2.957 0.789
H25 3.374 1.965 1.815
H26 3.750 2.252 0.282

Forces:
C1 1.316 2.810 -2.310
N2 -0.835 -2.230 0.578
C3 8.279 17.425 10.586
C4 -9.542 -8.475 -13.517
C5 1.761 1.685 -1.046
C6 6.506 -3.827 6.323
O7 -8.175 -2.778 -12.185
C8 0.613 -1.241 0.793
S9 6.284 -8.701 15.522
C10 0.139 6.384 -2.804
O11 -6.899 4.856 -16.544
H12 -1.022 -0.337 -0.182
H13 -0.617 0.210 0.607
H14 0.191 0.221 0.123
H15 -0.849 1.422 -1.300
H16 2.749 -10.524 4.455
H17 -0.579 -0.175 0.103
H18 -0.349 1.370 1.101
H19 -0.832 1.876 0.585
H20 -3.237 -0.943 -5.450
H21 5.600 3.171 12.275
H22 -0.612 1.134 -0.050
H23 -1.458 -0.597 -0.737
H24 0.752 -1.231 0.687
H25 0.589 -0.846 3.199
H26 0.227 -0.661 -0.811

O=C(O)C[C@H]1CC[C@H](S)C1

Energy above the relaxed shape: 1.426 eV

Positions:
O1 1.296 -0.147 1.948
C2 1.592 -1.133 1.306
O3 2.567 -1.956 1.689
C4 0.946 -1.560 -0.022
C5 -0.091 -0.686 -0.540
C6 -1.237 -0.455 0.321
C7 -1.445 1.039 0.575
C8 -0.787 1.764 -0.675
S9 -2.022 1.541 -2.036
C10 0.390 0.706 -0.899
H11 2.915 -1.715 2.494
H12 0.640 -2.583 0.103
H13 1.857 -1.618 -0.701
H14 -0.441 -1.029 -1.404
H15 -1.145 -0.857 1.344
H16 -2.207 -0.887 -0.076
H17 -2.456 1.427 0.751
H18 -0.924 1.493 1.355
H19 -0.505 2.764 -0.561
H20 -1.187 1.913 -3.131
H21 1.201 1.104 -0.212
H22 0.893 0.856 -1.955

Forces:
O1 0.099 -0.566 -0.309
C2 -0.929 1.128 0.100
O3 -0.880 -1.764 -3.168
C4 3.566 -0.792 0.663
C5 1.325 2.890 0.942
C6 -3.836 0.031 3.078
C7 -0.488 1.877 -2.357
C8 -0.754 -4.703 -0.644
S9 1.258 0.886 -1.113
C10 2.389 3.713 -1.087
H11 1.031 1.202 2.848
H12 -0.301 -0.500 0.047
H13 -1.136 0.042 0.440
H14 -1.289 -1.984 -3.587
H15 0.166 -0.379 -0.487
H16 1.178 0.414 0.251
H17 -0.166 -0.683 -0.356
H18 1.303 -0.164 1.755
H19 0.452 1.315 0.238
H20 -1.028 -0.474 1.403
H21 -0.766 -0.811 -0.443
H22 -1.192 -0.677 1.788

NC(=O)C1=CCC[C@H]1c1ccc(N)cc1

Energy above the relaxed shape: 7.415 eV

Positions:
N1 -1.532 -1.960 1.178
C2 -0.620 -1.537 2.185
O3 -0.567 -2.210 3.080
C4 -0.257 -0.079 2.017
C5 0.288 0.459 3.108
C6 0.533 1.907 2.940
C7 0.505 2.046 1.413
C8 -0.546 0.805 0.898
C9 -0.183 0.348 -0.412
C10 1.030 -0.408 -0.495
C11 1.237 -0.768 -1.923
C12 0.493 -0.612 -2.981
N13 0.962 -1.132 -4.342
C14 -0.567 -0.073 -2.819
C15 -1.049 0.498 -1.617
H16 -1.820 -2.821 0.989
H17 -1.447 -1.372 0.160
H18 0.341 -0.049 4.023
H19 -0.098 2.591 3.323
H20 1.430 2.285 3.264
H21 1.444 1.926 0.938
H22 0.039 2.947 0.979
H23 -1.449 1.218 0.838
H24 1.696 -0.583 0.091
H25 2.166 -1.259 -2.249
H26 1.468 -1.847 -4.364
H27 0.119 -1.159 -4.874
H28 -1.420 0.279 -3.748
H29 -1.892 1.027 -1.441

Forces:
N1 2.115 7.957 -4.438
C2 -4.319 3.895 -8.434
O3 2.449 -4.900 8.417
C4 0.187 -2.391 1.888
C5 -0.647 1.201 -0.433
C6 0.897 -1.357 -3.170
C7 -3.013 -0.326 -1.248
C8 4.857 1.817 1.156
C9 0.563 -1.710 -2.531
C10 -9.119 2.524 -12.866
C11 5.587 -1.753 5.731
C12 9.174 -6.416 -6.620
N13 -6.271 9.390 2.869
C14 -16.617 9.060 -1.023
C15 5.684 -2.410 2.575
H16 -0.982 -4.587 -0.076
H17 -0.336 -2.239 3.798
H18 0.401 -0.775 0.985
H19 -2.990 1.651 1.671
H20 2.617 0.263 1.038
H21 0.931 -0.428 -0.318
H22 0.384 0.008 0.592
H23 -4.004 1.470 0.540
H24 7.339 -1.898 7.285
H25 0.127 0.030 1.060
H26 4.925 -7.492 0.166
H27 -0.035 -0.437 -0.681
H28 2.762 -1.539 2.271
H29 -2.663 1.389 -0.204

N#C[C@H]1CCC=C[C@H]1C1CC1

Energy above the relaxed shape: 8.261 eV

Positions:
N1 -2.565 -1.287 -1.102
C2 -1.545 -1.222 -0.522
C3 -0.228 -1.006 0.145
C4 0.725 -1.988 -0.408
C5 0.930 -1.833 -1.655
C6 1.243 -0.179 -1.957
C7 0.975 0.588 -1.066
C8 0.304 0.250 0.303
C9 -0.536 1.233 0.771
C10 -1.114 1.554 2.145
C11 -0.476 2.508 1.548
H12 -0.579 -1.349 1.305
H13 0.371 -2.934 -0.065
H14 1.501 -2.067 0.275
H15 1.739 -2.322 -2.136
H16 0.412 -2.028 -2.576
H17 1.521 0.039 -2.815
H18 1.049 1.593 -1.317
H19 1.012 0.467 1.008
H20 -1.525 1.404 0.067
H21 -2.090 1.641 2.212
H22 -0.698 0.801 2.820
H23 0.599 2.654 1.633
H24 -0.910 3.300 1.212

Forces:
N1 1.675 -0.190 1.078
C2 -1.123 1.428 -1.207
C3 -4.471 -5.722 4.873
C4 -3.485 -3.408 10.243
C5 4.633 5.227 -13.260
C6 -1.111 -11.631 1.715
C7 -2.737 5.926 7.233
C8 3.498 3.442 -3.483
C9 -10.656 4.832 -2.932
C10 0.558 -8.789 3.988
C11 9.942 1.973 -2.664
H12 1.064 0.448 -2.664
H13 -1.148 -1.352 -0.613
H14 2.655 1.030 0.670
H15 2.065 -0.596 0.662
H16 -2.715 -0.401 0.618
H17 2.693 1.977 -7.772
H18 0.210 2.094 0.184
H19 3.148 -1.581 2.121
H20 2.403 -0.752 1.090
H21 -4.537 -0.017 0.336
H22 0.102 0.965 0.687
H23 -0.016 0.600 1.195
H24 -2.649 4.498 -2.095

N#C[C@H](Cc1cccs1)C(F)(F)F

Energy above the relaxed shape: 0.711 eV

Positions:
N1 -0.080 -0.790 2.779
C2 -0.135 0.061 2.001
C3 -0.165 1.114 0.983
C4 0.693 0.722 -0.236
C5 0.137 -0.470 -0.947
C6 0.490 -1.829 -0.625
C7 -0.368 -2.662 -1.530
C8 -1.208 -1.986 -2.364
S9 -1.065 -0.291 -2.165
C10 0.297 2.431 1.587
F11 -0.435 2.766 2.646
F12 1.574 2.379 1.969
F13 0.182 3.410 0.686
H14 -1.200 1.262 0.672
H15 1.706 0.508 0.101
H16 0.739 1.581 -0.904
H17 1.119 -2.122 0.025
H18 -0.299 -3.738 -1.499
H19 -1.895 -2.388 -3.090

Forces:
N1 0.004 -0.030 0.028
C2 0.001 0.044 -0.032
C3 -0.022 -0.013 0.007
C4 -0.044 0.174 -0.087
C5 1.256 -2.092 1.246
C6 -7.660 3.981 -7.845
C7 1.434 0.231 1.477
C8 0.371 -0.010 0.394
S9 0.368 -0.198 0.362
C10 0.012 -0.002 0.003
F11 0.001 0.009 -0.003
F12 -0.008 0.000 0.001
F13 -0.003 0.005 0.008
H14 0.009 0.004 0.007
H15 -0.026 0.005 -0.012
H16 0.011 0.049 0.022
H17 4.376 -2.026 4.521
H18 -0.125 -0.092 -0.133
H19 0.044 -0.042 0.036

O=C1C=C(B(O)O)C(=O)O1

Energy above the relaxed shape: 1.170 eV

Positions:
O1 1.996 1.771 2.337
C2 1.452 1.455 1.334
C3 0.671 0.273 1.177
C4 0.152 0.150 -0.047
B5 -0.887 -1.008 -0.554
O6 -1.303 -0.876 -1.833
O7 -1.199 -1.975 0.300
C8 0.570 1.347 -0.772
O9 0.414 1.637 -1.822
O10 1.511 1.983 0.095
H11 0.443 -0.488 2.083
H12 -1.923 -1.563 -2.245
H13 -1.830 -2.633 0.049

Forces:
O1 0.863 1.374 0.538
C2 0.053 -1.022 -0.681
C3 -2.484 -4.301 2.748
C4 -1.829 -1.549 0.616
B5 1.147 1.567 -0.668
O6 -1.514 -1.371 -1.339
O7 0.199 -0.353 1.270
C8 2.518 -3.604 8.402
O9 -1.480 3.495 -9.277
O10 0.581 2.556 -0.263
H11 0.794 1.995 -2.289
H12 1.498 1.548 1.253
H13 -0.347 -0.337 -0.309